Reaction enthalpies from bond strengths, computed (gas phase, 298.15 K, bond dissociation enthalpies in kJ/mol, ±2 kJ/mol)

CCc1cccc(Cl)n1 + [H][H] (hydrogen) → Cl (hydrogen chloride) + CCc1ccccn1 (2-ethylpyridine): ΔH -54.3 kJ/mol
  broken: Cl-C in CCc1cccc(Cl)n1 388.5, H-H in [H][H] (hydrogen) 435.4
  formed: Cl-H in Cl (hydrogen chloride) 431.1, C-H in CCc1ccccn1 (2-ethylpyridine) 447.1

C#COB(O)c1c(N(C)C)nc2cnnc(C(=O)O)c2c1C(F)F + CCl (chloromethane) → C#COB(O)c1c(N(C)C)nc2cnnc(C)c2c1C(F)F + O=C(O)Cl: ΔH -3.5 kJ/mol
  broken: C-C in C#COB(O)c1c(N(C)C)nc2cnnc(C(=O)O)c2c1C(F)F 398.8, C-Cl in CCl (chloromethane) 349.7
  formed: C-C in C#COB(O)c1c(N(C)C)nc2cnnc(C)c2c1C(F)F 400.0, C-Cl in O=C(O)Cl 352.0

N#CCCc1ccccc1 + Cl (hydrogen chloride) → Clc1ccccc1 (chlorobenzene) + CCC#N: ΔH 29.6 kJ/mol
  broken: C-C in N#CCCc1ccccc1 434.3, Cl-H in Cl (hydrogen chloride) 431.1
  formed: C-Cl in Clc1ccccc1 (chlorobenzene) 405.4, C-H in CCC#N 430.4